**Calculated electron affinities of radicals (gas phase, 298.15 K, machine-learned potential, ±0.5 kcal/mol)**

| radical | anion | electron affinity (kcal/mol) |
| --- | --- | --- |
| COCCC([O])=CC1CO1 | COCCC([O-])=CC1CO1 | 50.5 |
| O=C[CH]C(O)c1ccco1 | O=C[CH-]C(O)c1ccco1 | 56.6 |
| [O]C(CC=O)c1ccco1 | O=CCC([O-])c1ccco1 | 62.7 |